Dissociation curves of C=C[C@@H]1C[C@@H]1Cl and C (methane), C···C (computed, gas phase, molecules kept rigid in the shapes that they have in contact, zero with the same shapes far apart, machine-learned potential, ±0.1 kcal/mol)

distance (Å): energy (kcal/mol)
3.11: -0.5
3.31: -1.1
3.51: -1.3
3.71: -1.2
3.91: -1.0
4.21: -0.8
4.51: -0.5
5.01: -0.3
5.51: -0.2
6.51: -0.1
7.51: 0.0
9.51: 0.0